**Isomers, calculated (isolated molecules, 298.15 K)**

C7H9FO2 (±0.8 kJ/mol):

isomer: enthalpy above the lowest of these (kJ/mol)
O=C(O)[C@@H]1C=CCC[C@H]1F: 0.0
O=C(O)[C@@H]1C=CCC[C@@H]1F: 3.3

C11H11NO3 (±3 kJ/mol):

NC(=O)[C@@H]1C[C@@H](c2ccccc2)C(=O)O1: 0.0
COC(=O)c1cccc2cc(CO)[nH]c12: 45.1
C=C[C@@H](NC(=O)c1ccccc1)C(=O)O: 55.5
Cc1ccc(CC(=O)/N=C/C(=O)O)cc1: 80.5
CC(=O)Oc1cc2ccc(CN)cc2o1: 109.0
COC(=O)c1cc2ccc(CN)cc2o1: 113.1
COCC(=O)OCc1ccc(C#N)cc1: 159.8
Cc1ccc2cnoc2c1C[C@@H](O)C=O: 225.7
O=[N+]([O-])c1ccc(C#CCCCO)cc1: 508.0
COC1=C[C@@H](c2ccc([N+](=O)[O-])cc2)C1: 509.7
O=[N+]([O-])/C=C/[C@@H]1C[C@H]1Oc1ccccc1: 522.0
CO[C@@H]1[C@@H]2[C@@H](c3ccc([N+](=O)[O-])cc3)[C@H]12: 598.1

C7H8S2 (±1.7 kJ/mol):

c1scc2c1CCSC2: 0.0
CS/C=C/c1cccs1: 62.7
C=Cc1ccc(SC)s1: 65.9
C=Cc1cscc1SC: 69.3
Sc1ccc(C2CC2)s1: 99.0
C#C/C=C\S[C@@H](S)C=C: 287.2
C#CCCSSCC#C: 332.4

C8H14N2O3 (±1 kJ/mol):

COC(=O)[C@@H]1CCCN(/C=N/O)C1: 0.0
COC(=O)[C@@H]1CCCN(/C=N\O)C1: 12.3

C5H7F2N3O2S (±2 kJ/mol):

Cc1nc(C(F)(F)S(N)(=O)=O)c[nH]1: 0.0
OCCC(F)(F)OCc1nnsn1: 79.6

C15H27N5O (±4 kJ/mol):

CC[C@@H]1CC[C@H]2CN(Cc3nnc(CO)[nH]3)CN[C@@H]2CC1: 0.0
CO[C@@H](c1ccccn1)[C@@H]1CC[C@@H](CN)C[C@@](N)(NN)C1: 63.3

C15H26N5PS2 (±1.4 kJ/mol):

C[P@@](CCS[C@@H]1CC[C@@H]2N[C@H]3CC[C@H]3C[C@@H]2NC1)c1nnns1: 0.0
C[P@@](CCS[C@@H]1CC[C@H]2N[C@H]3CC[C@@H]3C[C@@H]2NC1)c1nnns1: 21.5
C[P@@](CCS[C@@H]1CC[C@@H]2N[C@H]3CC[C@@H]3C[C@H]2NC1)c1nnns1: 33.2
C[P@@](CCS[C@@H]1CC[C@H]2N[C@@H]3CC[C@H]3C[C@@H]2NC1)c1nnns1: 35.9

C12H24BN5O4Si (±1.4 kJ/mol):

CCC[C@@](C/C=N\O)(n1cnnc1C(N)=O)[Si](C)(C)CB(O)O: 0.0
CCC[C@@](C/C=N/O)(n1cnnc1C(N)=O)[Si](C)(C)CB(O)O: 28.6